Bond dissociation enthalpy by substituent (computed, isolated molecules, 298.15 K, ±0.5 kcal/mol)

substituent,molecule,product,bond dissociation enthalpy (kcal/mol)
tert-butyl,CCNC(=O)NCC(C)(C)C,CCNC(=O)N[CH]C(C)(C)C + [H],94.4
carbamoyl,CCNC(=O)NCC(N)=O,CCNC(=O)N[CH]C(N)=O + [H],83.8
formyl,CCNC(=O)NCC=O,CCNC(=O)N[CH]C=O + [H],78.1
hydroxy,CCNC(=O)NCO,CCNC(=O)N[CH]O + [H],95.2
phenyl,CCNC(=O)NCc1ccccc1,CCNC(=O)N[CH]c1ccccc1 + [H],82.5
methylsulfonyl,CCNC(=O)NCS(C)(=O)=O,CCNC(=O)N[CH]S(C)(=O)=O + [H],93.3
H,CCNC(=O)NC,[CH2]NC(=O)NCC + [H],93.5
vinyl,C=CCNC(=O)NCC,C=C[CH]NC(=O)NCC + [H],79.4

substituent,molecule,product,bond dissociation enthalpy (kcal/mol)
aminomethyl,NCc1ccc(F)cc1,NCc1c[c]c(F)cc1 + [H],114.8
cyclobutyl,Fc1ccc(C2CCC2)cc1 ((4-fluorophenyl)cyclobutane),Fc1[c]cc(C2CCC2)cc1 + [H],114.9
methylthio,CSc1ccc(F)cc1,CSc1c[c]c(F)cc1 + [H],114.5
isopropenyl,C=C(C)c1ccc(F)cc1,C=C(C)c1c[c]c(F)cc1 + [H],115.0
2-hydroxyethyl,OCCc1ccc(F)cc1,OCCc1c[c]c(F)cc1 + [H],115.2
allyl,C=CCc1ccc(F)cc1,C=CCc1c[c]c(F)cc1 + [H],115.0
cyano,N#Cc1ccc(F)cc1,N#Cc1c[c]c(F)cc1 + [H],116.0
hydroxymethyl,OCc1ccc(F)cc1,OCc1c[c]c(F)cc1 + [H],114.5

substituent,molecule,product,bond dissociation enthalpy (kcal/mol)
vinyl,C=CC1CCN(OC(C)=O)C1,C=CC1C[CH]N(OC(C)=O)C1 + [H],92.9
methylthio,CSC1CCN(OC(C)=O)C1,CSC1C[CH]N(OC(C)=O)C1 + [H],93.7
acetyl,CC(=O)ON1CCC(C(C)=O)C1,CC(=O)ON1[CH]CC(C(C)=O)C1 + [H],93.6
methoxy,COC1CCN(OC(C)=O)C1,COC1C[CH]N(OC(C)=O)C1 + [H],93.6
carbamoyl,CC(=O)ON1CCC(C(N)=O)C1,CC(=O)ON1[CH]CC(C(N)=O)C1 + [H],94.2
hydroxymethyl,CC(=O)ON1CCC(CO)C1,CC(=O)ON1[CH]CC(CO)C1 + [H],94.2
benzyl,CC(=O)ON1CCC(Cc2ccccc2)C1,CC(=O)ON1[CH]CC(Cc2ccccc2)C1 + [H],93.2
acetoxy,CC(=O)OC1CCN(OC(C)=O)C1,CC(=O)OC1C[CH]N(OC(C)=O)C1 + [H],93.4